# Computed molecules in contact (gas phase, best geometry found, against the relaxed molecules far apart, ±0.004 eV)

| pair | interaction energy (eV) | closest contact |
| --- | --- | --- |
| [SiH3]/C=C/S with acetone, CC(C)=O | -0.237 | H···O 2.20 Å |